## Calculated conformers (isolated molecules, atoms numbered as in the SMILES, hydrogens last, from a machine-learned potential, ±0.4 kJ/mol)

### COC(=O)c1ccc(OC)c2nnncc12

conformer: shape | relative energy (kJ/mol)
- 1: C1-O2-C3-O4 1°; O2-C3-C5-C6 4°; C7-C8-O9-C10 0° | 0.00
- 2: C1-O2-C3-O4 0°; O2-C3-C5-C6 -173°; C7-C8-O9-C10 -1° | 3.41
- 3: C1-O2-C3-O4 -1°; O2-C3-C5-C6 -6°; C7-C8-O9-C10 -154° | 6.05
- 4: C1-O2-C3-O4 0°; O2-C3-C5-C6 -169°; C7-C8-O9-C10 -150° | 10.31

### COC(=O)c1ccc(OC)c2snnc12

- 1: C1-O2-C3-O4 1°; O2-C3-C5-C6 -172°; C7-C8-O9-C10 0° | 0.00
- 2: C1-O2-C3-O4 1°; O2-C3-C5-C6 20°; C7-C8-O9-C10 0° | 5.70
- 3: C1-O2-C3-O4 -2°; O2-C3-C5-C6 161°; C7-C8-O9-C10 -163° | 15.65

### COC(=O)c1ccc(OC)cc1NC(C)=O

- 1: C1-O2-C3-O4 0°; O2-C3-C5-C6 -1°; C7-C8-O9-C10 -179°; C11-C12-N13-C14 1°; C12-N13-C14-C15 178°; hydrogen bond N13-H···O4 1.81 Å | 0.00
- 2: C1-O2-C3-O4 0°; O2-C3-C5-C6 1°; C7-C8-O9-C10 -180°; C11-C12-N13-C14 -1°; C12-N13-C14-C15 -177°; hydrogen bond N13-H···O4 1.81 Å | 0.18
- 3: C1-O2-C3-O4 0°; O2-C3-C5-C6 0°; C7-C8-O9-C10 -1°; C11-C12-N13-C14 1°; C12-N13-C14-C15 178°; hydrogen bond N13-H···O4 1.82 Å | 6.63
- 4: C1-O2-C3-O4 0°; O2-C3-C5-C6 -1°; C7-C8-O9-C10 -1°; C11-C12-N13-C14 2°; C12-N13-C14-C15 179°; hydrogen bond N13-H···O4 1.82 Å | 6.84
- 5: C1-O2-C3-O4 0°; O2-C3-C5-C6 -179°; C7-C8-O9-C10 -180°; C11-C12-N13-C14 -2°; C12-N13-C14-C15 -179° | 16.78

### COC(=O)c1ccc(OC[C@H](C(F)F)C(C)(C)CBr)c(N)c1

- 1: C1-O2-C3-O4 0°; O2-C3-C5-C6 1°; C7-C8-O9-C10 -13°; C8-O9-C10-C11 -72°; O9-C10-C11-C12 -48° | 0.00
- 2: C1-O2-C3-O4 0°; O2-C3-C5-C6 1°; C7-C8-O9-C10 4°; C8-O9-C10-C11 176°; O9-C10-C11-C12 -67° | 1.32
- 3: C1-O2-C3-O4 0°; O2-C3-C5-C6 -180°; C7-C8-O9-C10 -7°; C8-O9-C10-C11 -175°; O9-C10-C11-C12 65° | 1.72
- 4: C1-O2-C3-O4 0°; O2-C3-C5-C6 178°; C7-C8-O9-C10 1°; C8-O9-C10-C11 177°; O9-C10-C11-C12 -67° | 1.74
- 5: C1-O2-C3-O4 0°; O2-C3-C5-C6 -178°; C7-C8-O9-C10 6°; C8-O9-C10-C11 175°; O9-C10-C11-C12 -67° | 2.17